Torsional profiles, computed (gas phase, the rest relaxed at each angle, atoms numbered as in the SMILES, hydrogens last, ±0.1 kcal/mol)

**CC(C)(C)[C@@H](F)C[SiH3]**

C2-C5-C7-Si8 angle (degrees): energy (kcal/mol)
0: 8.1
30: 4.6
60: 1.8
90: 1.8
120: 2.5
150: 1.6
180: 0.1
210: 0.5
240: 1.5
270: 2.1
300: 2.4
330: 4.8

**C[S@@](=O)C1=CCC1**

C1-S2-C4-C5 angle (degrees): energy (kcal/mol)
0: 1.4
30: 1.3
60: 1.8
90: 1.1
120: 0.4
150: 1.1
180: 2.6
210: 1.2
240: 0.0
270: 1.3
300: 3.4
330: 2.8